Computed reaction thermochemistry (gas phase, 298.15 K, ±0.6 kcal/mol)

reaction	type	reaction enthalpy (kcal/mol)	Gibbs energy of reaction (kcal/mol)	log10 K
NCNS(=O)(=O)CBr + Cl -> NCNS(=O)(=O)CCl + Br	exchange of bromine for chlorine	1.2	1.5	-1.1
NCNS(=O)(=O)CBr + ClCl -> NCNS(=O)(=O)C(Cl)Br + Cl	chlorination of a saturated carbon	-23.7	-22.9	16.8
NCNS(=O)(=O)CC(N)=O + O -> N + NCNS(=O)(=O)CC(=O)O	hydrolysis of the C(=O)-N bond	5.0	4.9	-3.6
NCNS(=O)(=O)CC(N)=O + ClCl -> NCNS(=O)(=O)C(Cl)C(N)=O + Cl	chlorination of a saturated carbon	-22.2	-22.1	16.2
NCNS(=O)(=O)CC1CC1 + ClCl -> NC(Cl)NS(=O)(=O)CC1CC1 + Cl	chlorination of a saturated carbon	-32.1	-31.2	22.9
NCNS(=O)(=O)CC1CC1 + C -> CC1CC1 + CS(=O)(=O)NCN	exchange of groups with methane	3.3	1.1	-0.8
NCNS(=O)(=O)CC=O + NO -> NCNS(=O)(=O)CC=NO + O	oxime formation	-13.3	-11.8	8.7
NCNS(=O)(=O)CC=O + C -> C=O + CCS(=O)(=O)NCN	exchange of groups with methane	6.1	4.8	-3.5